## Deprotonation enthalpies of COC(=O)COCOC(C)=O, computed (gas phase, 298.15 K, ±0.5 kcal/mol)

ion formed	atom	deprotonation enthalpy (kcal/mol)
[CH2-]C(=O)OCOCC(=O)OC	C	361.9
COC(=O)[CH-]OCOC(C)=O	C	364.1